Distorted molecules: computed positions (Å) and forces (eV/Å, ±0.009); atoms in the order of the SMILES, hydrogens last

## C#CCC(=S)C(F)F

Energy above the relaxed shape: 0.07 eV

atom x y z Fx Fy Fz
C1 -2.47 0.20 0.93 -0.62 -0.26 0.23
C2 -1.44 0.57 0.45 1.10 0.43 -0.43
C3 -0.18 1.02 -0.13 0.62 0.14 0.97
C4 0.51 -0.10 -0.89 0.15 -0.18 0.97
S5 0.32 -0.40 -2.45 0.02 -0.10 -0.49
C6 1.41 -0.99 -0.03 0.42 1.14 0.18
F7 0.79 -1.36 1.11 0.17 0.15 -0.31
F8 2.53 -0.23 0.33 -1.02 -0.68 -0.27
H9 -3.37 -0.14 1.35 -0.34 -0.11 0.17
H10 0.51 1.37 0.69 -0.56 -0.33 -0.58
H11 -0.34 1.87 -0.77 -0.09 0.10 -0.33
H12 1.75 -1.86 -0.57 0.15 -0.29 -0.10

## CC(=O)Cc1cccc(/C=C/C#N)c1

Energy above the relaxed shape: 2.53 eV

atom x y z Fx Fy Fz
C1 2.18 -0.41 2.70 0.01 0.00 -0.02
C2 1.27 0.72 2.28 -0.03 0.02 0.04
O3 0.31 1.06 2.93 0.03 -0.01 -0.03
C4 1.60 1.40 0.96 0.03 -0.01 -0.01
C5 1.00 0.59 -0.17 0.11 0.14 0.14
C6 1.81 -0.06 -1.10 -0.06 0.05 0.07
C7 1.24 -0.81 -2.12 -0.11 0.06 0.08
C8 -0.14 -0.93 -2.21 -0.53 -0.19 -0.22
C9 -0.97 -0.30 -1.28 4.00 1.48 2.04
C10 -2.31 -0.31 -1.14 -0.53 -6.52 -11.63
C11 -3.34 -0.05 -0.52 -4.90 2.96 6.14
C12 -4.73 -0.27 -0.75 0.37 -0.19 -0.44
N13 -5.86 -0.45 -0.92 0.09 0.05 0.07
C14 -0.38 0.46 -0.26 1.38 0.16 0.08
H15 3.16 -0.01 2.94 -0.01 0.00 0.00
H16 1.77 -0.91 3.57 0.00 0.00 0.01
H17 2.30 -1.11 1.88 0.00 0.01 0.01
H18 1.17 2.40 0.98 0.00 0.00 0.00
H19 2.68 1.47 0.83 0.02 0.01 0.01
H20 2.89 0.04 -1.04 0.01 0.00 0.00
H21 1.87 -1.30 -2.85 -0.05 0.00 -0.01
H22 -0.59 -1.51 -3.01 -0.08 0.00 0.02
H23 -2.76 -0.98 -2.29 1.17 1.63 2.80
H24 -3.08 0.45 0.40 -0.90 0.38 0.85
H25 -1.00 0.97 0.47 -0.02 -0.02 0.01

## COC(=O)/C=C/C=C/C(=O)O

Energy above the relaxed shape: 0.17 eV

atom x y z Fx Fy Fz
C1 2.57 -1.51 -3.35 -0.01 -0.02 -0.02
O2 1.78 -1.62 -2.15 -0.01 0.00 0.02
C3 1.26 -0.46 -1.73 0.00 -0.03 0.00
O4 1.42 0.59 -2.29 0.00 0.03 -0.01
C5 0.47 -0.67 -0.50 -0.02 0.06 0.01
C6 -0.14 0.37 0.10 0.04 -0.14 -0.01
C7 -0.93 0.23 1.30 -0.20 -2.33 1.01
C8 -1.54 1.26 1.90 -0.03 -0.10 0.08
C9 -2.32 1.03 3.13 -0.03 -0.04 0.04
O10 -2.47 -0.03 3.69 0.00 0.04 -0.01
O11 -2.87 2.18 3.59 0.01 0.00 -0.01
H12 1.95 -1.15 -4.17 0.01 0.00 0.00
H13 3.40 -0.83 -3.19 0.01 0.01 0.00
H14 2.93 -2.52 -3.55 0.00 0.01 0.00
H15 0.41 -1.67 -0.10 0.00 0.00 0.01
H16 -0.05 1.35 -0.35 -0.01 0.01 0.01
H17 -1.03 -0.85 1.79 0.22 2.53 -1.12
H18 -1.49 2.26 1.52 0.01 -0.01 -0.01
H19 -3.36 1.94 4.39 0.01 0.00 -0.01

## O=C(COc1ccccc1)C(=O)COC(F)(F)F

Energy above the relaxed shape: 1.35 eV

atom x y z Fx Fy Fz
O1 0.66 -0.33 1.11 -0.37 -0.16 -0.45
C2 -0.39 -0.70 0.64 -0.63 -0.01 0.89
C3 -1.70 0.12 0.65 1.48 0.47 -3.71
O4 -1.52 1.44 1.06 -0.15 0.56 0.47
C5 -0.85 2.39 0.28 0.30 -1.24 0.54
C6 -0.69 3.64 0.89 -0.38 -2.30 -1.74
C7 -0.03 4.60 0.20 0.54 1.03 -0.69
C8 0.52 4.41 -1.05 0.22 -3.48 -2.21
C9 0.46 3.07 -1.71 -3.37 2.40 7.54
C10 -0.25 2.06 -0.94 0.85 0.78 -1.86
C11 -0.58 -2.17 0.15 1.19 0.45 1.31
O12 -1.63 -2.56 -0.25 -0.58 -0.26 -0.46
C13 0.67 -3.03 0.39 -0.52 2.52 -3.30
O14 0.39 -4.27 -0.13 1.26 -0.78 0.01
C15 1.48 -5.11 -0.02 -1.87 -0.08 -3.67
F16 1.81 -5.26 1.20 1.40 -0.17 1.66
F17 1.03 -6.26 -0.52 0.73 -0.02 0.21
F18 2.54 -4.70 -0.81 -1.21 -0.41 1.63
H19 -1.99 0.10 -0.47 0.06 -0.06 1.51
H20 -2.48 -0.41 1.16 -0.41 0.08 0.71
H21 -1.17 3.81 1.79 -0.63 0.34 1.66
H22 0.01 5.55 0.67 0.23 0.85 0.12
H23 1.02 5.16 -1.63 0.14 0.57 0.22
H24 0.90 2.89 -2.58 1.74 -0.80 -3.66
H25 -0.34 1.06 -1.40 0.03 0.63 0.49
H26 0.96 -3.02 1.39 0.44 -0.05 2.03
H27 1.44 -2.46 -0.21 -0.48 -0.86 0.72

## CC(C)C1C=CC=CC=C1

Energy above the relaxed shape: 7.62 eV

atom x y z Fx Fy Fz
C1 2.20 0.36 0.94 7.03 4.18 8.57
C2 1.41 -0.68 0.70 -7.51 -5.70 -2.21
C3 2.02 -1.68 -0.29 -4.32 3.59 -4.14
C4 0.04 -0.15 0.18 -1.41 4.72 -3.66
C5 -0.83 1.03 1.09 13.14 -13.33 5.81
C6 -1.64 1.76 0.65 -10.65 8.80 -2.39
C7 -2.27 1.77 -0.62 1.35 -4.51 -4.69
C8 -2.29 0.63 -1.59 2.96 2.10 8.95
C9 -1.85 -0.76 -1.11 -15.82 4.36 -12.19
C10 -0.97 -1.09 -0.42 12.27 -6.20 10.20
H11 3.17 -0.17 1.53 -1.64 1.49 -1.53
H12 2.64 0.89 0.17 0.33 1.23 -1.69
H13 1.89 1.04 1.89 0.35 -1.11 -2.71
H14 1.10 -1.27 1.58 0.52 0.29 0.13
H15 2.29 -1.02 -1.27 -0.41 -1.79 2.11
H16 2.81 -2.05 0.14 4.36 -2.11 1.81
H17 1.30 -2.47 -0.59 0.57 0.52 0.18
H18 0.25 0.72 -0.84 -0.04 -2.63 2.52
H19 -0.40 0.66 2.10 -1.47 2.10 -0.94
H20 -2.20 2.46 1.34 0.85 -0.58 -0.47
H21 -2.49 2.72 -1.00 -0.98 1.23 -0.60
H22 -2.68 0.84 -2.47 -1.93 0.38 -4.21
H23 -2.71 -1.50 -1.58 2.50 1.27 1.31
H24 -0.87 -2.21 -0.16 -0.06 1.73 -0.15

## O=C[C@@H](CC(F)F)Oc1ccccc1

Energy above the relaxed shape: 2.04 eV

atom x y z Fx Fy Fz
O1 -1.54 -2.87 -0.62 -1.49 -14.36 0.93
C2 -1.41 -1.80 -0.69 2.24 15.44 -1.10
C3 -0.02 -1.00 -0.94 -0.33 -2.47 -2.02
C4 0.29 -1.05 -2.44 -1.65 -3.64 -0.64
C5 1.64 -0.58 -2.85 -0.32 2.84 6.17
F6 1.87 -0.67 -4.07 1.08 -0.95 -4.62
F7 2.62 -1.24 -2.08 -0.55 0.00 -0.90
O8 -0.13 0.31 -0.68 -0.08 2.29 0.44
C9 -0.17 0.67 0.61 -0.92 -0.18 2.29
C10 -0.29 -0.27 1.67 0.75 6.19 1.36
C11 -0.30 0.28 3.02 -0.82 -1.12 -1.48
C12 -0.41 1.62 3.31 0.54 0.20 -2.82
C13 -0.38 2.53 2.21 -0.33 -0.52 1.07
C14 -0.26 2.06 0.91 -0.14 1.25 -1.06
H15 -2.25 -1.03 -0.64 0.09 -0.14 -0.01
H16 0.78 -1.52 -0.42 0.10 0.13 0.30
H17 0.26 -2.19 -2.68 0.13 1.68 0.09
H18 -0.52 -0.60 -3.08 0.89 -0.09 0.75
H19 1.74 0.50 -2.51 0.13 -0.88 -0.41
H20 -0.20 -1.26 1.54 0.17 -3.72 -0.48
H21 -0.39 -0.42 3.83 0.19 -0.42 0.34
H22 -0.49 1.95 4.30 -0.12 0.44 1.17
H23 -0.54 3.59 2.44 0.27 -0.51 -0.47
H24 -0.29 2.83 0.07 0.17 -1.46 1.10

## O=C(O)C/C=C/C=C/C=C\B(O)O

Energy above the relaxed shape: 0.52 eV

atom x y z Fx Fy Fz
O1 -4.07 3.27 0.45 -2.26 7.47 -5.79
C2 -3.83 2.42 1.11 2.96 -8.98 7.05
O3 -4.71 1.38 1.47 0.09 1.08 -0.69
C4 -2.48 2.09 1.83 -0.48 0.55 -0.60
C5 -1.90 0.76 1.44 -0.16 0.14 -0.06
C6 -0.75 0.63 0.76 -0.01 -0.01 0.00
C7 -0.19 -0.65 0.39 0.02 -0.02 0.00
C8 0.97 -0.78 -0.30 -0.02 0.02 0.01
C9 1.49 -2.07 -0.66 0.00 -0.03 -0.01
C10 2.63 -2.31 -1.35 0.01 0.03 0.00
B11 3.65 -1.28 -1.91 -0.02 -0.03 0.02
O12 3.48 0.06 -1.74 -0.01 0.03 0.00
O13 4.78 -1.68 -2.59 0.01 -0.02 -0.01
H14 -5.52 1.62 1.00 -0.21 -0.27 0.10
H15 -2.65 2.12 2.91 -0.15 0.04 -0.09
H16 -1.82 2.90 1.55 0.21 -0.01 0.08
H17 -2.46 -0.12 1.72 0.00 -0.01 0.00
H18 -0.20 1.52 0.47 0.01 0.01 0.00
H19 -0.74 -1.54 0.68 0.01 0.02 -0.01
H20 1.52 0.10 -0.59 0.00 -0.01 0.00
H21 0.89 -2.92 -0.34 0.00 0.01 0.00
H22 2.85 -3.36 -1.53 0.01 -0.02 0.00
H23 4.20 0.56 -2.15 0.01 0.00 0.00
H24 4.85 -2.63 -2.67 0.00 0.02 0.00

## CC(C)[SiH2]OC[S@@](C)=O

Energy above the relaxed shape: 1.02 eV

atom x y z Fx Fy Fz
C1 1.12 -2.68 -0.37 0.02 -0.01 0.00
C2 0.48 -1.30 -0.50 -0.01 0.02 0.02
C3 0.73 -0.72 -1.90 0.04 -0.04 0.00
Si4 1.16 -0.17 0.82 0.02 0.00 0.01
O5 0.58 1.38 0.72 0.01 0.02 0.08
C6 -0.27 1.97 1.64 0.09 -0.02 0.01
S7 -2.00 1.42 1.41 0.14 -0.14 -0.38
C8 -2.17 2.01 -0.27 2.95 -1.45 -2.00
O9 -1.90 -0.07 1.33 -0.03 0.06 0.09
H10 2.21 -2.63 -0.49 -0.01 0.00 0.00
H11 0.74 -3.36 -1.13 0.00 0.00 0.00
H12 0.92 -3.13 0.61 0.00 0.00 0.00
H13 -0.59 -1.38 -0.33 -0.01 0.00 0.00
H14 1.80 -0.61 -2.10 0.00 0.01 0.00
H15 0.27 0.26 -2.03 0.01 -0.01 -0.02
H16 0.32 -1.38 -2.66 -0.01 0.00 0.00
H17 2.62 -0.05 0.59 -0.01 0.00 0.00
H18 0.92 -0.67 2.19 0.00 0.00 0.00
H19 -0.25 3.06 1.54 0.00 0.01 -0.01
H20 -0.03 1.69 2.67 0.00 -0.01 -0.02
H21 -2.17 3.10 -0.26 0.18 0.00 -0.12
H22 -3.12 1.64 -0.63 0.15 -0.12 -0.16
H23 -1.10 1.50 -1.04 -3.52 1.67 2.52